Isomers, computed (isolated molecules, 298.15 K, ±1.4 kJ/mol)

**C12H22N2O2S**

| isomer | ΔH relative to the lowest isomer listed (kJ/mol) |
| --- | --- |
| C1CC[C@H]2OCS[C@H]2C[C@H](N[C@@H]2NCCO2)C1 | 13.7 |
| C1CC[C@H]2OCS[C@@H]2C[C@H](N[C@@H]2NCCO2)C1 | 9.9 |
| C1CC[C@H]2OCS[C@@H]2C[C@H](N[C@H]2NCCO2)C1 | 3.1 |
| C1CC[C@H]2OCS[C@H]2C[C@@H](N[C@H]2NCCO2)C1 | 0.0 |

**C4H4N2O2S**

| isomer | ΔH relative to the lowest isomer listed (kJ/mol) |
| --- | --- |
| Nc1ccc([N+](=O)[O-])s1 | 356.4 |
| NC(=O)c1cc(S)on1 | 159.4 |
| COC(=O)c1csnn1 | 154.9 |
| NC(=O)c1nc(S)co1 | 68.4 |
| O=C(O)Cc1ncsn1 | 17.4 |
| Nc1nc(C(=O)O)cs1 | 0.0 |